**Calculated bond dissociation enthalpy by substituent (gas phase, 298.15 K, ±0.02 eV)**

{"substituent": "cyclopropyl", "molecule": "O=Cc1cccc(C(=O)NCC2CC2)c1", "product": "O=Cc1[c]ccc(C(=O)NCC2CC2)c1 + [H]", "bond_dissociation_enthalpy_ev": 4.919}
{"substituent": "dimethylamino", "molecule": "CN(C)CNC(=O)c1cccc(C=O)c1", "product": "CN(C)CNC(=O)c1cc[c]c(C=O)c1 + [H]", "bond_dissociation_enthalpy_ev": 4.921}
{"substituent": "ethyl", "molecule": "CCCNC(=O)c1cccc(C=O)c1", "product": "CCCNC(=O)c1cc[c]c(C=O)c1 + [H]", "bond_dissociation_enthalpy_ev": 4.925}
{"substituent": "amino", "molecule": "NCNC(=O)c1cccc(C=O)c1", "product": "NCNC(=O)c1cc[c]c(C=O)c1 + [H]", "bond_dissociation_enthalpy_ev": 4.925}
{"substituent": "formyl", "molecule": "O=CCNC(=O)c1cccc(C=O)c1", "product": "O=CCNC(=O)c1cc[c]c(C=O)c1 + [H]", "bond_dissociation_enthalpy_ev": 4.927}
{"substituent": "acetoxy", "molecule": "CC(=O)OCNC(=O)c1cccc(C=O)c1", "product": "CC(=O)OCNC(=O)c1cc[c]c(C=O)c1 + [H]", "bond_dissociation_enthalpy_ev": 4.927}
{"substituent": "ethynyl", "molecule": "C#CCNC(=O)c1cccc(C=O)c1", "product": "C#CCNC(=O)c1cc[c]c(C=O)c1 + [H]", "bond_dissociation_enthalpy_ev": 4.927}
{"substituent": "bromo", "molecule": "O=Cc1cccc(C(=O)NCBr)c1", "product": "O=Cc1[c]ccc(C(=O)NCBr)c1 + [H]", "bond_dissociation_enthalpy_ev": 4.933}

{"substituent": "methyl", "molecule": "Cc1cccc(NCCO)c1", "product": "Cc1cccc(N[CH]CO)c1 + [H]", "bond_dissociation_enthalpy_ev": 3.892}
{"substituent": "ethyl", "molecule": "CCc1cccc(NCCO)c1", "product": "CCc1cccc(N[CH]CO)c1 + [H]", "bond_dissociation_enthalpy_ev": 3.896}
{"substituent": "dimethylamino", "molecule": "CN(C)c1cccc(NCCO)c1", "product": "CN(C)c1cccc(N[CH]CO)c1 + [H]", "bond_dissociation_enthalpy_ev": 3.900}
{"substituent": "vinyl", "molecule": "C=Cc1cccc(NCCO)c1", "product": "C=Cc1cccc(N[CH]CO)c1 + [H]", "bond_dissociation_enthalpy_ev": 3.900}
{"substituent": "fluoro", "molecule": "OCCNc1cccc(F)c1", "product": "OC[CH]Nc1cccc(F)c1 + [H]", "bond_dissociation_enthalpy_ev": 3.906}
{"substituent": "chloro", "molecule": "OCCNc1cccc(Cl)c1", "product": "OC[CH]Nc1cccc(Cl)c1 + [H]", "bond_dissociation_enthalpy_ev": 3.912}
{"substituent": "methoxycarbonyl", "molecule": "COC(=O)c1cccc(NCCO)c1", "product": "COC(=O)c1cccc(N[CH]CO)c1 + [H]", "bond_dissociation_enthalpy_ev": 3.912}
{"substituent": "cyano", "molecule": "N#Cc1cccc(NCCO)c1", "product": "N#Cc1cccc(N[CH]CO)c1 + [H]", "bond_dissociation_enthalpy_ev": 3.932}

{"substituent": "tert-butyl", "molecule": "CC(C)(C)c1cc(F)[nH]n1", "product": "CC(C)(C)c1[c]c(F)[nH]n1 + [H]", "bond_dissociation_enthalpy_ev": 5.260}
{"substituent": "isopropyl", "molecule": "CC(C)c1cc(F)[nH]n1", "product": "CC(C)c1[c]c(F)[nH]n1 + [H]", "bond_dissociation_enthalpy_ev": 5.267}
{"substituent": "ethyl", "molecule": "CCc1cc(F)[nH]n1", "product": "CCc1[c]c(F)[nH]n1 + [H]", "bond_dissociation_enthalpy_ev": 5.272}
{"substituent": "acetoxy", "molecule": "CC(=O)Oc1cc(F)[nH]n1", "product": "CC(=O)Oc1[c]c(F)[nH]n1 + [H]", "bond_dissociation_enthalpy_ev": 5.305}
{"substituent": "hydroxy", "molecule": "Oc1cc(F)[nH]n1", "product": "Oc1[c]c(F)[nH]n1 + [H]", "bond_dissociation_enthalpy_ev": 5.345}
{"substituent": "fluoro", "molecule": "Fc1cc(F)[nH]n1", "product": "Fc1[c]c(F)[nH]n1 + [H]", "bond_dissociation_enthalpy_ev": 5.362}
{"substituent": "carbamoyl", "molecule": "NC(=O)c1cc(F)[nH]n1", "product": "NC(=O)c1[c]c(F)[nH]n1 + [H]", "bond_dissociation_enthalpy_ev": 5.372}
{"substituent": "carboxy", "molecule": "O=C(O)c1cc(F)[nH]n1", "product": "O=C(O)c1[c]c(F)[nH]n1 + [H]", "bond_dissociation_enthalpy_ev": 5.386}